Computed reaction thermochemistry (gas phase, 298.15 K, machine-learned potential, ±0.8 kcal/mol):

reaction: type | heat of reaction (kcal/mol) | Gibbs energy of reaction (kcal/mol)
CC(C)CC(Cl)CC[N+](=O)[O-] + methane, C -> CCC(Cl)CC(C)C + nitromethane, C[N+](=O)[O-]: exchange of groups with methane | 4.8 | 1.7
CC(C)CC(Cl)CC[N+](=O)[O-] + 3 hydrogen, [H][H] -> CC(C)CC(Cl)CCN + 2 water, O: reduction of the nitro group with hydrogen | -102.0 | -98.9
COC(N)C(=O)NCOC(C)=O + chlorine, ClCl -> COC(N)C(=O)NC(Cl)OC(C)=O + hydrogen chloride, Cl: chlorination of a saturated carbon | -25.9 | -25.5
COC(N)C(=O)NCOC(C)=O + chlorine, ClCl -> CC(=O)OCNC(=O)C(N)OCCl + hydrogen chloride, Cl: chlorination of a saturated carbon | -30.1 | -29.5
CCC1CC(C(C)=O)CO1 + methane, C -> ethane, CC + CC(=O)C1COC(C)C1: exchange of groups with methane | 2.7 | 1.7
CCC1CC(C(C)=O)CO1 + chlorine, ClCl -> CC(=O)C1COC(C(C)Cl)C1 + hydrogen chloride, Cl: chlorination of a saturated carbon | -30.7 | -30.5
COC(=O)C1(O)CCC1 + hydrogen, [H][H] -> CCC(C)(O)C(=O)OC: opening of the four-membered ring with hydrogen | -35.3 | -28.1
COC(=O)C1(O)CCC1 + methane, C -> CC1(O)CCC1 + methyl formate, COC=O: exchange of groups with methane | 8.6 | 6.6
Fc1ccncc1-c1ccccc1 + nitric acid, O[N+](=O)[O-] -> O=[N+]([O-])c1ccccc1-c1cnccc1F + water, O: nitration of the aromatic ring with nitric acid | -26.7 | -24.9
Fc1ccncc1-c1ccccc1 + chlorine, ClCl -> Fc1ccncc1-c1ccccc1Cl + hydrogen chloride, Cl: chlorination of the aromatic ring | -27.7 | -27.1
COC(=O)NCc1ccccc1 + water, O -> methanol, CO + O=C(O)NCc1ccccc1: hydrolysis of the C(=O)-O bond | 4.2 | 3.0
COC(=O)NCc1ccccc1 + chlorine, ClCl -> O=C(NCc1ccccc1)OCCl + hydrogen chloride, Cl: chlorination of a saturated carbon | -29.0 | -28.0
CC(=O)OCCc1cccc(C(=O)O)c1 + methane, C -> ethane, CC + O=COCCc1cccc(C(=O)O)c1: exchange of groups with methane | 10.5 | 9.4
CC(=O)OCCc1cccc(C(=O)O)c1 + water, O -> acetic acid, CC(=O)O + O=C(O)c1cccc(CCO)c1: hydrolysis of the C(=O)-O bond | 4.2 | 1.7
Fc1ccc(BCc2ccc(Cl)cc2)cc1 + chlorine, ClCl -> Fc1ccc(BCc2ccc(Cl)cc2)cc1Cl + hydrogen chloride, Cl: chlorination of the aromatic ring | -26.6 | -25.8
Fc1ccc(BCc2ccc(Cl)cc2)cc1 + chlorine, ClCl -> Fc1ccc(BC(Cl)c2ccc(Cl)cc2)cc1 + hydrogen chloride, Cl: chlorination of a saturated carbon | -28.2 | -27.9